**Enthalpies of isomers (calculated, isolated molecules, 298.15 K)**

**C6H12N2O4S2 (±0.2 kcal/mol)**

isomer: ΔH relative to the lowest isomer listed (kcal/mol)
C[C@@H]1[C@H](S(N)(=O)=O)CSC[C@@H]1[N+](=O)[O-]: 0.0
C[C@@H]1[C@@H]([N+](=O)[O-])CSC[C@@H]1S(N)(=O)=O: 0.2
C[C@H]1[C@H](S(N)(=O)=O)CSC[C@@H]1[N+](=O)[O-]: 0.4
C[C@@H]1[C@H]([N+](=O)[O-])CSC[C@H]1S(N)(=O)=O: 1.3

**C11H7F3N2 (±0.7 kcal/mol)**

FC(F)(F)c1ccnc(-c2ccccc2)n1: 0.0
FC(F)(F)c1nccc(-c2ccccc2)n1: 1.4

**C4H7Cl (±0.15 kcal/mol)**

C/C=C(/C)Cl: 0.0
C/C=C(\C)Cl: 1.4

**C9H12O4 (±0.6 kcal/mol)**

CC(=O)CCC(=O)/C=C\CC(=O)O: 0.0
CC(=O)C/C=C\C(=O)CCC(=O)O: 0.6
C=C(C)COC(=O)/C=C/CC(=O)O: 8.4

**C9H14ClNO (±0.5 kcal/mol)**

NC(=O)[C@@H]1[C@@H]2CCC[C@@H]2C[C@@H]1Cl: 0.0
N#C[C@@H]1CC[C@@H](CCO)[C@@H](Cl)C1: 16.4
C=C[C@@H](CCl)C[C@H](C=C)C(N)=O: 30.9
C=C[C@@H](CC(C)=O)N/C=C\CCl: 47.0
C#C[C@@H]1C[C@@H](N)[C@H](Cl)C[C@H]1OC: 61.2
C#CC[C@@H](OC)N1CCC[C@@H]1Cl: 69.6

**C15H28NO4P (±0.3 kcal/mol)**

CP(C)[C@@H]1COC[C@@H](O[C@H]2CCC[C@H](OC(N)=O)CC2)C1: 0.0
CP(C)[C@@H]1COC[C@@H](O[C@@H]2CCC[C@H](OC(N)=O)CC2)C1: 0.1
CP(C)[C@@H]1COC[C@@H](O[C@H]2CCC[C@@H](OC(N)=O)CC2)C1: 0.3
CP(C)[C@@H]1COC[C@@H](O[C@@H]2CCC[C@@H](OC(N)=O)CC2)C1: 0.5

**C20H34O2 (±0.3 kcal/mol)**

CC(C)(CC(=O)O)[C@@H]1CCCC[C@H]2[C@H]1C[C@@]1(C)CCCC[C@H]21: 0.0
CC(C)(CC(=O)O)[C@@H]1CCCC[C@@H]2[C@H]1C[C@]1(C)CCCC[C@H]21: 1.4
CC(C)(CC(=O)O)[C@@H]1CCCC[C@@H]2[C@H]1C[C@]1(C)CCCC[C@@H]21: 1.6
CC(C)(CC(=O)O)[C@@H]1CCCC[C@@H]2[C@H]1C[C@@]1(C)CCCC[C@H]21: 3.7

**C11H13NO3 (±0.7 kcal/mol)**

CC(=O)N[C@@H](O)C(=O)Cc1ccccc1: 0.0
CCCC(=O)OC(=O)Cc1ccncc1: 4.1
COC(=O)CNc1cccc(C(C)=O)c1: 9.3
CO[C@@H](NC(=O)c1ccccc1)C(C)=O: 12.3
CC(=O)CN(C=O)COc1ccccc1: 20.5
C=C[C@@H](N)c1ccc(OC(=O)OC)cc1: 26.3
COc1ccc(N(C(=O)O)C2CC2)cc1: 30.0
O=C(O)[C@@H](NCc1ccccc1)[C@H]1CO1: 35.2